## Geometry (computed, gas phase, Å, at the energy minimum)

### O=[N+]([O-])[C@@H]1CCC[C@@H]([N+](=O)[O-])N1, C5H9N3O4

Rotational constants (GHz): 1.773, 0.660, 0.555

21
O=[N+]([O-])[C@@H]1CCC[C@@H]([N+](=O)[O-])N1
H -2.0905 0.3554 -0.4314
C 0.4761 -0.2424 1.6259
C -0.7809 0.4481 1.1277
O -0.1328 2.5079 2.0929
H 0.0046 0.7708 -1.5983
N -0.4727 1.9734 1.0525
O -2.1650 -0.6837 -2.4466
H 0.6588 -1.9874 -0.4905
H 2.4020 -0.8422 0.8714
C 0.9515 -0.9615 -0.7184
H 1.8641 0.7184 0.2839
C -0.2737 -0.1949 -1.1635
N -1.2406 -0.0780 -0.1001
N -0.9711 -0.8958 -2.3121
H 0.1895 -1.2540 1.9139
C 1.5275 -0.2936 0.5260
O -0.5975 2.5325 -0.0251
O -0.2844 -1.5712 -3.0573
H 0.8381 0.2747 2.5104
H -1.5772 0.4130 1.8673
H 1.6740 -0.9895 -1.5288

### CC[C@@H](OCCS)C(=O)[C@@]1(C)C[C@@H](S(C)(=O)=O)CN1, C12H23NO4S2

Rotational constants (GHz): 0.376, 0.258, 0.202

42
CC[C@@H](OCCS)C(=O)[C@@]1(C)C[C@@H](S(C)(=O)=O)CN1
H 0.2820 -3.2349 1.8115
H -2.0362 -1.9725 -1.3350
H 0.0273 0.2719 1.9039
C -0.4489 -1.2503 -2.5971
H 0.7648 -3.1688 -1.1979
H 0.5217 0.3857 0.2276
H 2.5846 2.2457 2.6091
H 1.3415 -0.4631 -3.5118
H 2.6493 0.9044 1.4109
H -1.3082 3.9281 0.5271
O -0.3436 -1.7417 -0.1869
H 1.1969 -4.4492 0.9225
C -0.1576 0.7984 0.9695
H -0.0426 2.6541 2.1340
H 3.7602 2.2964 1.2685
C -1.6360 0.6390 0.5301
C 2.7674 1.9732 1.5730
C 0.0478 2.3108 1.1039
O 1.8311 2.3839 -0.8104
O 1.7608 4.2540 0.8219
H -0.2677 -2.2689 -2.9437
H -3.5001 -0.2504 1.1649
S 2.3730 -2.3680 1.1978
C 0.9061 -3.4009 0.9343
H -2.0822 -1.2800 1.4528
H 0.6857 0.5745 -2.2536
C -1.1667 -1.3036 -1.2504
H -2.9157 2.0919 -0.1010
H -2.3837 0.1453 2.4715
H -0.7838 2.8755 -0.8069
C -1.7484 0.0683 -0.8954
C -1.0693 2.9045 0.2512
C 0.8525 -0.4638 -2.5393
N -2.1689 1.9996 0.5784
O -2.3753 0.6603 -1.7458
H 3.0839 -2.8398 0.1675
H 1.5432 -0.8920 -1.8122
S 1.6411 2.8532 0.5347
H -0.7190 -3.7552 -0.4212
H -1.1422 -0.7972 -3.3044
C -2.4507 -0.2567 1.4621
C 0.1260 -3.0615 -0.3158